Calculated bonds broken and formed (isolated molecules, 298.15 K, bond dissociation enthalpies in kJ/mol, ±2 kJ/mol)

CCCC(=O)N(C)CC(=O)OC + [H][H] → CCC + COC(=O)CN(C)C=O
Broken: C-C in CCCC(=O)N(C)CC(=O)OC 363.8, H-H in [H][H] 435.4
Formed: C-H in CCC 424.1, C-H in COC(=O)CN(C)C=O 398.3
ΔH = 799.2 - 822.4 = -23.2 kJ/mol